## Geometry and vibrations, computed (isolated molecules, Å, at the energy minimum)

### CCO[C@H]1CC[C@H](S(=O)(=O)CC(=O)O)C1, C9H16O5S

Harmonic vibrations (cm^-1): 21, 41, 46, 54, 62, 91, 124, 145, 163, 214, 231, 255, 274, 300, 336, 368, 406, 438, 478, 484, 519, 580, 622, 645, 659, 717, 767, 823, 832, 844, 878, 909, 916, 921, 936, 945, 966, 1008, 1055, 1075, 1088, 1114, 1133, 1161, 1175, 1184, 1190, 1217, 1224, 1237, 1261, 1283, 1306, 1308, 1318, 1332, 1355, 1362, 1376, 1381, 1398, 1409, 1442, 1454, 1478, 1490, 1492, 1504, 1509, 1534, 1810, 2991, 3021, 3030, 3051, 3058, 3065, 3083, 3096, 3118, 3125, 3131, 3134, 3137, 3139, 3168, 3765
Zero-point energy: 161.2 kcal/mol
Entropy at 298.15 K (vibrations below 60 cm^-1 counted as 60): 538.0 J/(mol K)
Rotational constants (GHz): 0.980, 0.296, 0.254

31
CCO[C@H]1CC[C@H](S(=O)(=O)CC(=O)O)C1
H 0.0398 5.5320 -0.0635
O -1.4031 2.4318 -2.1213
O 0.3676 5.0352 -0.8245
H 1.5031 0.3558 0.6348
H -1.5125 -2.2308 3.3356
C 0.5882 -1.5240 0.0367
C 0.6202 3.7930 -0.3942
C -0.1282 -2.8909 1.8358
C 0.9984 -0.0811 -0.2233
H 0.1659 -2.3044 3.8786
H -1.9116 -0.2594 -1.8012
H -2.0653 -0.5379 -0.0724
O 0.0999 -1.5755 1.3662
H -1.1012 -2.6492 -0.8056
O 0.4858 3.4389 0.7477
H 0.7992 -3.4704 1.7581
H -0.6591 1.2734 0.2637
C -0.5193 -1.7484 -0.9889
C -0.3234 0.6371 -0.5509
H 1.4248 -2.2212 -0.0755
O 0.3625 0.9567 -3.0584
C -0.5876 -2.8005 3.2705
H 1.9706 2.3429 -1.1976
H -0.7634 -3.7963 3.6745
H 1.2808 3.4455 -2.4244
H 1.6649 -0.0613 -1.0871
C -1.3534 -0.4705 -0.8913
H -0.8843 -3.3928 1.2241
S -0.1771 1.7068 -1.9598
C 1.0869 2.8957 -1.5068
H -0.0693 -1.8301 -1.9795

### CCO[C@H]1CC[C@@H](S(=O)(=O)CC(=O)O)C1, C9H16O5S

Harmonic vibrations (cm^-1): 40, 59, 68, 82, 89, 121, 142, 181, 186, 242, 246, 264, 298, 312, 351, 364, 404, 420, 437, 468, 532, 557, 599, 662, 716, 764, 794, 806, 826, 846, 881, 896, 902, 919, 937, 961, 979, 1004, 1047, 1068, 1108, 1130, 1132, 1152, 1165, 1190, 1195, 1220, 1248, 1258, 1268, 1280, 1303, 1309, 1317, 1339, 1351, 1359, 1363, 1378, 1408, 1415, 1443, 1446, 1483, 1493, 1494, 1505, 1513, 1538, 1834, 2981, 3020, 3031, 3051, 3057, 3066, 3072, 3079, 3085, 3122, 3132, 3133, 3139, 3143, 3158, 3508
Zero-point energy: 161.4 kcal/mol
Entropy at 298.15 K (vibrations below 60 cm^-1 counted as 60): 520.8 J/(mol K)
Rotational constants (GHz): 0.664, 0.493, 0.383

31
CCO[C@H]1CC[C@@H](S(=O)(=O)CC(=O)O)C1
H 0.7525 1.8727 -2.3278
C 1.0977 2.1331 -0.1632
H 2.1706 2.0257 -0.0254
C 0.4460 -2.1279 -1.5207
H -1.6490 2.3668 0.6344
C -0.8694 -1.6077 -0.9451
H 1.0429 0.3950 -1.4211
S -1.6916 -0.2218 -1.7122
H 0.8554 3.1946 -0.2401
O 0.6738 -1.9415 -2.8171
H 0.3728 2.1079 1.9091
O 0.8623 0.2329 1.2050
O -1.4090 -0.2891 -3.1305
C -0.9384 1.2542 -1.0833
H 1.0726 -2.3112 1.7289
C 0.5677 1.3740 -1.3807
H -1.6943 0.6413 0.9028
H -0.7190 -1.3842 0.1076
O 1.2036 -2.7343 -0.8163
H -1.5051 2.0093 -1.6318
C 1.2230 -1.6573 2.5861
O -3.0534 -0.2487 -1.2716
H -1.6152 -2.4003 -1.0329
C 0.4471 -0.3736 2.4183
H 2.2870 -1.4447 2.6646
H 0.9017 -2.1735 3.4895
C -1.1139 1.4384 0.4414
H -0.6317 -0.5721 2.3979
C 0.3157 1.5211 0.9877
H 0.6353 0.3145 3.2496
H -0.0377 -1.3935 -3.2031

### CCO[C@H]1CC[C@H](S(N)(=O)=O)C[C@H]1N, C8H18N2O3S

Harmonic vibrations (cm^-1): 41, 47, 59, 86, 125, 153, 167, 199, 214, 231, 253, 279, 295, 318, 332, 352, 382, 408, 416, 465, 513, 542, 562, 604, 648, 666, 780, 823, 839, 859, 890, 901, 917, 936, 939, 1006, 1028, 1052, 1070, 1091, 1101, 1105, 1134, 1158, 1160, 1182, 1188, 1191, 1222, 1246, 1279, 1292, 1309, 1325, 1342, 1353, 1376, 1386, 1392, 1406, 1406, 1414, 1429, 1448, 1492, 1493, 1494, 1509, 1510, 1534, 1592, 1650, 2969, 2992, 2993, 3035, 3042, 3047, 3050, 3058, 3084, 3099, 3103, 3111, 3130, 3135, 3502, 3536, 3588, 3648
Zero-point energy: 174.0 kcal/mol
Entropy at 298.15 K (vibrations below 60 cm^-1 counted as 60): 515.7 J/(mol K)
Rotational constants (GHz): 1.609, 0.279, 0.262

32
CCO[C@H]1CC[C@H](S(N)(=O)=O)C[C@H]1N
H -3.0754 2.6748 3.6196
H -1.7403 1.7212 4.2818
H -0.4078 0.3750 -2.5675
C -0.6379 0.8446 -0.4713
S 1.3108 -1.9967 -2.6960
H 0.1031 1.6440 -0.4876
N 1.3189 -1.0758 -4.0647
H 2.7200 0.0245 1.3574
H -1.6220 1.2944 -0.6035
H 1.6230 1.1333 1.8325
H 0.3044 -2.3286 -0.0460
C -0.5590 0.1416 0.8779
H 2.2342 -1.0821 -4.4912
H -2.3761 2.0772 1.3155
H -1.1521 -0.9119 -1.6234
C -0.3776 -0.1411 -1.6086
H 0.7146 -1.1234 2.0067
H -1.4038 3.1710 3.3302
C -2.0661 2.3132 3.4290
H 1.7804 -0.0791 -1.4872
C 1.0483 -1.5288 -0.0682
O 2.6392 -2.4904 -2.5012
C -2.0381 1.4827 2.1692
H -1.3445 -0.6260 0.9304
O 0.1965 -2.8904 -2.7885
H 0.5960 -1.3767 -4.7023
N 1.8389 0.4567 1.1114
C 0.7831 -0.5523 1.0735
H 2.0283 -1.9892 0.0608
O -0.7107 1.0342 1.9690
H -2.7046 0.6168 2.2581
C 0.9764 -0.8127 -1.4157